**Conformers (calculated, gas phase, atoms numbered as in the SMILES, hydrogens last, ±0.4 kJ/mol)**

CC(C)[C@@H]([C@H](O)Oc1nc(N)n[nH]1)[C@H](O)c1ccc2onnc2c1

conformer: shape, ΔE (kJ/mol)
1: C1-C2-C4-C5 61°; C2-C4-C5-O6 48°; C4-C5-O6-H34 173°; C4-C5-O7-C8 -175°; C5-O7-C8-N9 -9°; hydrogen bond O6-H···N9 2.03 Å; hydrogen bond O15-H···O6 2.03 Å, 0.0
2: C1-C2-C4-C5 59°; C2-C4-C5-O6 48°; C4-C5-O6-H34 173°; C4-C5-O7-C8 -175°; C5-O7-C8-N9 -11°; hydrogen bond O6-H···N9 2.02 Å; hydrogen bond O15-H···O6 2.02 Å, 0.6
3: C1-C2-C4-C5 -58°; C2-C4-C5-O6 -156°; C4-C5-O6-H34 -46°; C4-C5-O7-C8 -143°; C5-O7-C8-N9 20°; hydrogen bond O6-H···O15 1.93 Å, 7.3
4: C1-C2-C4-C5 -34°; C2-C4-C5-O6 -63°; C4-C5-O6-H34 -59°; C4-C5-O7-C8 73°; C5-O7-C8-N9 0°; hydrogen bond O6-H···N9 2.09 Å, 16.7
5: C1-C2-C4-C5 176°; C2-C4-C5-O6 -54°; C4-C5-O6-H34 173°; C4-C5-O7-C8 -176°; C5-O7-C8-N9 -4°; hydrogen bond O6-H···N9 2.09 Å, 19.1

CC(C)[C@H]([C@H](O)Oc1nc(N)n[nH]1)[C@@H](O)c1ccc2onnc2c1

1: C1-C2-C4-C5 -63°; C2-C4-C5-O6 -126°; C4-C5-O6-H34 -31°; C4-C5-O7-C8 65°; C5-O7-C8-N9 -10°; hydrogen bond O6-H···O15 1.77 Å; hydrogen bond O15-H···N9 1.78 Å, 0.0
2: C1-C2-C4-C5 57°; C2-C4-C5-O6 -90°; C4-C5-O6-H34 176°; C4-C5-O7-C8 179°; C5-O7-C8-N9 -1°; hydrogen bond O6-H···N9 1.99 Å; hydrogen bond O15-H···O6 1.93 Å, 2.1
3: C1-C2-C4-C5 -165°; C2-C4-C5-O6 -153°; C4-C5-O6-H34 176°; C4-C5-O7-C8 -173°; C5-O7-C8-N9 -13°; hydrogen bond O6-H···N9 2.02 Å; hydrogen bond O15-H···O6 2.07 Å, 12.0
4: C1-C2-C4-C5 -145°; C2-C4-C5-O6 65°; C4-C5-O6-H34 170°; C4-C5-O7-C8 -172°; C5-O7-C8-N9 -9°; hydrogen bond O6-H···N9 2.12 Å, 16.8
5: C1-C2-C4-C5 -73°; C2-C4-C5-O6 -90°; C4-C5-O6-H34 -56°; C4-C5-O7-C8 -170°; C5-O7-C8-N9 158°; hydrogen bond O6-H···O15 1.95 Å; hydrogen bond N13-H···O6 2.22 Å, 19.1

C1CC[C@@]23CC[C@@H]2N[C@H]3C1

1: differs in other angles, 0.0
2: differs in other angles, 13.1

CC(=O)Nc1cncnc1

1: C1-C2-N4-C5 -178°; C2-N4-C5-C6 178°, 0.0
2: C1-C2-N4-C5 1°; C2-N4-C5-C6 -180°, 16.7

O=C(Cc1ccncn1)[C@@H]1CCc2cccnc21

1: O1-C2-C3-C4 114°; C2-C3-C4-C5 140°; O1-C2-C10-C11 -50°, 0.0
2: O1-C2-C3-C4 -91°; C2-C3-C4-C5 99°; O1-C2-C10-C11 12°, 0.1
3: O1-C2-C3-C4 -144°; C2-C3-C4-C5 -118°; O1-C2-C10-C11 10°, 1.9
4: O1-C2-C3-C4 12°; C2-C3-C4-C5 -65°; O1-C2-C10-C11 12°, 2.4

C[Si](C)(C)C[Si](C)(C)N(N)c1ccc(S(=O)(=O)NC2CC2)[nH]1

1: C1-Si2-C5-Si6 46°; Si2-C5-Si6-C7 -76°; C5-Si6-N9-N10 63°; Si6-N9-N10-H40 70°; Si6-N9-C11-C12 -25°, 0.0
2: C1-Si2-C5-Si6 170°; Si2-C5-Si6-C7 -74°; C5-Si6-N9-N10 63°; Si6-N9-N10-H40 -112°; Si6-N9-C11-C12 160°, 8.6
3: C1-Si2-C5-Si6 -74°; Si2-C5-Si6-C7 179°; C5-Si6-N9-N10 -58°; Si6-N9-N10-H40 118°; Si6-N9-C11-C12 -172°, 9.2
4: C1-Si2-C5-Si6 46°; Si2-C5-Si6-C7 41°; C5-Si6-N9-N10 -163°; Si6-N9-N10-H40 -49°; Si6-N9-C11-C12 -19°, 13.3
5: C1-Si2-C5-Si6 -37°; Si2-C5-Si6-C7 -51°; C5-Si6-N9-N10 -166°; Si6-N9-N10-H40 -130°; Si6-N9-C11-C12 -158°, 16.1